## Calculated bonds broken and formed (gas phase, 298.15 K, bond dissociation enthalpies in kJ/mol, ±2 kJ/mol)

[N-]=[N+]=NCCC1CCC1 + hydrogen, [H][H] -> cyclobutane, C1CCC1 + CCN=[N+]=[N-]
Broken: C-C in [N-]=[N+]=NCCC1CCC1 383.0, H-H in hydrogen, [H][H] 435.4
Formed: C-H in cyclobutane, C1CCC1 417.6, C-H in CCN=[N+]=[N-] 429.9
ΔH = 818.4 - 847.5 = -29.1 kJ/mol